## Tautomeric equilibria, computed (isolated molecules, 298.15 K, ±0.4 to 0.9 kcal/mol)

tautomer A,tautomer B,ΔH (A to B) (kcal/mol),ΔG (A to B) (kcal/mol),B at equilibrium (%)
CP(C)c1noc(=NNC(C)(C)C(=O)O)[nH]1,CP(C)c1noc(NNC(C)(C)C(=O)O)n1,-9.9,-9.8,>99
CP(C)c1nc(=NNC(C)(C)C(=O)O)o[nH]1,CP(C)c1noc(NNC(C)(C)C(=O)O)n1,-19.5,-19.3,>99
CP(C)n1nc[nH]c1=N,CP(C)n1ncnc1N,-13.1,-13.0,>99
CP(C)n1[nH]cnc1=N,CP(C)n1ncnc1N,-24.9,-25.1,>99
CP(CB(O)O)c1nc[nH]n1,CP(CB(O)O)c1nnc[nH]1,2.6,2.6,1
CP(CB(O)O)c1ncn[nH]1,CP(CB(O)O)c1nnc[nH]1,1.5,1.5,8
CP(CC(O)=Nc1ccccc1[N+](=O)[O-])c1cnsc1,CP(CC(=O)Nc1ccccc1[N+](=O)[O-])c1cnsc1,-14.6,-14.1,>99
CP(C=C(O)Nc1ccccc1[N+](=O)[O-])c1cnsc1,CP(CC(=O)Nc1ccccc1[N+](=O)[O-])c1cnsc1,-22.3,-21.3,>99
CP(C=C(O)c1cncnn1)OB(O)c1c[nH][nH]c1=NO,CP(CC(=O)c1cncnn1)OB(O)c1c[nH]nc1NO,-13.4,-13.8,>99
CP(CC(=O)c1cncnn1)OB(O)c1cn[nH]c1NO,CP(CC(=O)c1cncnn1)OB(O)c1c[nH]nc1NO,-1.6,-1.8,96
CP(CC(=O)c1cncnn1)OB(O)C1C=NN=C1NO,CP(CC(=O)c1cncnn1)OB(O)c1c[nH]nc1NO,-19.4,-19.1,>99
CP(CC(=O)c1cncnn1)OB(O)c1c[nH][nH]c1=NO,CP(CC(=O)c1cncnn1)OB(O)c1c[nH]nc1NO,-14.2,-13.8,>99
CP(CC(C=CO)B(O)O)c1nnsn1,CP(CC(CC=O)B(O)O)c1nnsn1,-12.1,-11.2,>99
CP(C=C(N)O)c1snnc1OCC(C)(C)C,CP(CC(N)=O)c1snnc1OCC(C)(C)C,-18.7,-18.2,>99
CP(CC(=N)O)c1snnc1OCC(C)(C)C,CP(CC(N)=O)c1snnc1OCC(C)(C)C,-14.1,-14.0,>99
CP(CCN=O)c1ncsn1,CP(CC=NO)c1ncsn1,-17.7,-16.8,>99
CP(CCCO)c1nccc(=NN)[nH]1,CP(CCCO)c1nccc(NN)n1,-8.5,-8.3,>99
CP(CCCO)c1nc(=NN)cc[nH]1,CP(CCCO)c1nccc(NN)n1,-9.1,-9.3,>99